# Computed bond dissociation enthalpies (isolated molecules, 298.15 K, some bonds left out, machine-learned potential, ±2 kJ/mol)

## Fc1cccc(C=CCS)c1

| bond | radicals formed | bond dissociation enthalpy (kJ/mol) |
| --- | --- | --- |
| C-F | [F] (fluorine atom) + SCC=Cc1c[c]ccc1 | 528.9 |
| C-C | Fc1c[c]ccc1 + [CH]=CCS | 490.2 |
| C-C | [CH]=Cc1cccc(F)c1 + [CH2]S | 399.0 |
| C-S | [CH2]C=Cc1cccc(F)c1 + [SH] (sulfanyl radical) | 233.9 |
| C-H | Fc1[c]ccc(C=CCS)c1 + [H] (hydrogen atom) | 483.0 |
| C-H | Fc1c[c]cc(C=CCS)c1 + [H] (hydrogen atom) | 472.6 |
| C-H | Fc1cc[c]c(C=CCS)c1 + [H] (hydrogen atom) | 473.2 |
| C-H | Fc1cccc([C]=CCS)c1 + [H] (hydrogen atom) | 436.9 |
| C-H | Fc1cccc(C=[C]CS)c1 + [H] (hydrogen atom) | 451.7 |
| C-H | Fc1cccc(C=C[CH]S)c1 + [H] (hydrogen atom) | 327.7 |
| S-H | Fc1cccc(C=CC[S])c1 + [H] (hydrogen atom) | 366.7 |
| C-H | Fc1[c]c(C=CCS)ccc1 + [H] (hydrogen atom) | 483.3 |

## OC(CC(F)F)C(O)C1CC1

| bond | radicals formed | bond dissociation enthalpy (kJ/mol) |
| --- | --- | --- |
| C-O | [OH] (hydroxyl radical) + OC([CH]CC(F)F)C1CC1 | 410.5 |
| C-C | O[CH]C(O)C1CC1 + [CH2]C(F)F | 377.2 |
| C-C | [CH2]C(O)C(O)C1CC1 + F[CH]F | 407.8 |
| C-F | OC(C[CH]F)C(O)C1CC1 + [F] (fluorine atom) | 511.1 |
| C-C | O[CH]CC(F)F + O[CH]C1CC1 | 353.7 |
| C-O | OC([CH]C1CC1)CC(F)F + [OH] (hydroxyl radical) | 401.4 |
| C-C | O[CH]C(O)CC(F)F + [CH]1CC1 | 406.4 |
| O-H | [O]C(CC(F)F)C(O)C1CC1 + [H] (hydrogen atom) | 458.5 |
| C-H | O[C](CC(F)F)C(O)C1CC1 + [H] (hydrogen atom) | 393.1 |
| C-H | OC([CH]C(F)F)C(O)C1CC1 + [H] (hydrogen atom) | 428.1 |
| C-H | OC(C[C](F)F)C(O)C1CC1 + [H] (hydrogen atom) | 430.1 |
| C-H | O[C](C(O)CC(F)F)C1CC1 + [H] (hydrogen atom) | 393.5 |
| O-H | [O]C(C(O)CC(F)F)C1CC1 + [H] (hydrogen atom) | 452.2 |
| C-H | OC(CC(F)F)C(O)[C]1CC1 + [H] (hydrogen atom) | 451.4 |
| C-H | OC(CC(F)F)C(O)C1[CH]C1 + [H] (hydrogen atom) | 455.7 |

## COC(N)C(=O)NCC(=O)O

| bond | radicals formed | bond dissociation enthalpy (kJ/mol) |
| --- | --- | --- |
| C-O | [CH3] (methyl radical) + NC([O])C(=O)NCC(=O)O | 346.2 |
| C-O | C[O] (methoxy radical) + N[CH]C(=O)NCC(=O)O | 319.8 |
| C-N | CO[CH]C(=O)NCC(=O)O + [NH2] (amino radical) | 334.0 |
| C-C | CO[CH]N + O=[C]NCC(=O)O | 350.6 |
| C-N | COC(N)[C]=O + [NH]CC(=O)O | 413.0 |
| C-N | COC(N)C([NH])=O + [CH2]C(=O)O | 393.7 |
| C-C | [CH2]NC(=O)C(N)OC + O=[C]O | 355.0 |
| C-O | COC(N)C(=O)NC[C]=O + [OH] (hydroxyl radical) | 459.1 |
| C-H | [CH2]OC(N)C(=O)NCC(=O)O + [H] (hydrogen atom) | 406.6 |
| C-H | CO[C](N)C(=O)NCC(=O)O + [H] (hydrogen atom) | 351.2 |
| N-H | COC([NH])C(=O)NCC(=O)O + [H] (hydrogen atom) | 423.3 |
| N-H | COC(N)C(=O)[N]CC(=O)O + [H] (hydrogen atom) | 467.3 |
| C-H | COC(N)C(=O)N[CH]C(=O)O + [H] (hydrogen atom) | 349.2 |
| O-H | COC(N)C(=O)NCC([O])=O + [H] (hydrogen atom) | 463.1 |

## CC(=O)OCCC#N

| bond | radicals formed | bond dissociation enthalpy (kJ/mol) |
| --- | --- | --- |
| C-C | [CH3] (methyl radical) + N#CCCO[C]=O | 401.5 |
| C-O | C[C]=O (acetyl radical) + N#CCC[O] | 418.8 |
| C-O | CC([O])=O + [CH2]CC#N | 373.3 |
| C-C | [CH2]OC(C)=O + [CH2]C#N | 344.0 |
| C-C | [CH2]COC(C)=O + [C]#N | 505.9 |
| C-H | [CH2]C(=O)OCCC#N + [H] (hydrogen atom) | 412.6 |
| C-H | CC(=O)O[CH]CC#N + [H] (hydrogen atom) | 416.8 |
| C-H | CC(=O)OC[CH]C#N + [H] (hydrogen atom) | 395.3 |

## CN1CC(c2ccccc2)CC1=O

| bond | radicals formed | bond dissociation enthalpy (kJ/mol) |
| --- | --- | --- |
| C-N | [CH3] (methyl radical) + O=C1CC(c2ccccc2)C[N]1 | 392.6 |
| C-C | CN1C[CH]CC1=O + [c]1ccccc1 (phenyl radical) | 420.2 |
| C-H | [CH2]N1CC(c2ccccc2)CC1=O + [H] (hydrogen atom) | 389.6 |
| C-H | CN1[CH]C(c2ccccc2)CC1=O + [H] (hydrogen atom) | 385.9 |
| C-H | CN1C[C](c2ccccc2)CC1=O + [H] (hydrogen atom) | 353.8 |
| C-H | CN1CC(c2[c]cccc2)CC1=O + [H] (hydrogen atom) | 468.4 |
| C-H | CN1CC(c2c[c]ccc2)CC1=O + [H] (hydrogen atom) | 471.3 |
| C-H | CN1CC(c2cc[c]cc2)CC1=O + [H] (hydrogen atom) | 473.1 |
| C-H | CN1CC(c2ccccc2)[CH]C1=O + [H] (hydrogen atom) | 398.8 |

## ON=Cn1cnnn1

| bond | radicals formed | bond dissociation enthalpy (kJ/mol) |
| --- | --- | --- |
| N-O | [OH] (hydroxyl radical) + [N]=Cn1cnnn1 | 275.2 |
| C-N | [CH]=NO + C1=NN=N[N]1 | 437.1 |
| O-H | [O]N=Cn1cnnn1 + [H] (hydrogen atom) | 367.1 |
| C-H | ON=Cn1[c]nnn1 + [H] (hydrogen atom) | 508.8 |